Computed proton affinities (gas phase, 298.15 K, machine-learned potential, ±0.4 kcal/mol):

OCc1ncno1

ion formed,atom,proton affinity (kcal/mol)
OCc1[nH+]cno1,N,203.9
OCc1nc[nH+]o1,N,193.5
[OH2+]Cc1ncno1,O,179.8

OCc1ncon1

ion formed,atom,proton affinity (kcal/mol)
OCc1noc[nH+]1,N,202.0
OCc1nco[nH+]1,N,198.7
[OH2+]Cc1ncon1,O,183.1

OCc1nncnc1F

ion formed,atom,proton affinity (kcal/mol)
OCc1[nH+]ncnc1F,N,207.8
OCc1n[nH+]cnc1F,N,204.9
OCc1nnc[nH+]c1F,N,188.9

OCc1nncs1

ion formed,atom,proton affinity (kcal/mol)
OCc1[nH+]ncs1,N,215.7
OCc1n[nH+]cs1,N,214.8

OCc1nnon1

ion formed,atom,proton affinity (kcal/mol)
OCc1non[nH+]1,N,184.3
OCc1nno[nH+]1,N,181.6
[OH2+]Cc1nnon1,O,170.6
OCc1n[nH+]on1,N,169.3

OCc1nnsn1

ion formed,atom,proton affinity (kcal/mol)
OCc1nsn[nH+]1,N,203.9
OCc1nns[nH+]1,N,193.7
OCc1n[nH+]sn1,N,189.4
[OH2+]Cc1nnsn1,O,183.5